## Computed proton affinities of Cc1cccc(B(O)O)c1 (gas phase, 298.15 K, ±2 kJ/mol)

ion formed,atom,proton affinity (kJ/mol)
Cc1cccc(B(O)[OH2+])c1,O,775.0